Electron affinities of radicals, computed (gas phase, 298.15 K, ±2 kJ/mol):

radical,anion,electron affinity (kJ/mol)
[O]C(=O)c1cnccc1Cl,O=C([O-])c1cnccc1Cl,377.2
O=C([N]C(C1CC1)[N+](=O)[O-])c1ccccc1,O=C([N-]C(C1CC1)[N+](=O)[O-])c1ccccc1,359.3
c1ncc2c(n1)CC[N]2,c1ncc2c(n1)CC[N-]2,179.6